Conformers of CC(=O)N[C@@H](CO)CC=O, calculated (isolated molecules, atoms numbered as in the SMILES, hydrogens last, machine-learned potential, ±0.004 eV)

conformer,shape,energy above the lowest (eV)
1,C1-C2-N4-C5 -172°; C2-N4-C5-C6 -53°; N4-C5-C6-O7 87°; C5-C6-O7-H18 -60°; N4-C5-C8-C9 63°; hydrogen bond O7-H···O3 1.82 Å,0.000
2,C1-C2-N4-C5 -171°; C2-N4-C5-C6 -54°; N4-C5-C6-O7 87°; C5-C6-O7-H18 -59°; N4-C5-C8-C9 63°; hydrogen bond O7-H···O3 1.81 Å,0.001
3,C1-C2-N4-C5 -172°; C2-N4-C5-C6 86°; N4-C5-C6-O7 -174°; C5-C6-O7-H18 77°; N4-C5-C8-C9 -55°; hydrogen bond N4-H···O10 2.17 Å,0.116
4,C1-C2-N4-C5 174°; C2-N4-C5-C6 160°; N4-C5-C6-O7 68°; C5-C6-O7-H18 81°; N4-C5-C8-C9 -171°; hydrogen bond O7-H···O10 2.25 Å,0.126
5,C1-C2-N4-C5 -173°; C2-N4-C5-C6 -56°; N4-C5-C6-O7 89°; C5-C6-O7-H18 -58°; N4-C5-C8-C9 178°; hydrogen bond O7-H···O3 1.84 Å,0.135